Calculated geometry and vibrations of CC(=O)CS(=O)(=O)NCC#N, C5H8N2O3S (isolated molecules, Å, at the energy minimum)

19
C5H8N2O3S
H -0.7482 1.0799 -0.4916
H 0.7924 1.6869 -1.1008
H -1.7899 -2.0426 -1.5401
C 0.8674 0.8500 0.8946
H -1.5781 -3.0570 -0.1137
O -0.2198 -0.5128 -2.6301
S 0.6080 -0.5966 -1.4714
H 1.8035 2.7510 1.0518
C 1.0147 2.1893 1.5536
N 0.0371 -1.8470 -0.5810
N -2.6234 -0.2460 0.9212
C -2.1172 -1.0709 0.2887
O 1.1365 -0.1870 1.4584
O 2.0167 -0.7641 -1.5557
H 1.2656 2.0581 2.6009
H 0.0920 2.7607 1.4538
H 0.5152 -1.8709 0.3145
C -1.3974 -2.0678 -0.5269
C 0.3250 0.8868 -0.5261

Frequencies (harmonic, cm-1): 16, 52, 79, 119, 140, 158, 213, 238, 293, 317, 331, 350, 418, 463, 496, 524, 604, 620, 681, 790, 812, 842, 869, 905, 984, 1020, 1033, 1127, 1166, 1196, 1216, 1284, 1330, 1373, 1402, 1412, 1426, 1471, 1473, 1485, 1488, 1774, 2289, 3046, 3067, 3095, 3117, 3124, 3148, 3170, 3510
Zero-point energy: 3.816 eV
Entropy at 298.15 K (vibrations below 60 cm^-1 counted as 60): 451.2 J/(mol K)
Rotational constants (GHz): 1.149, 0.995, 0.676